Reaction energies (computed, gas phase, 298.15 K, from a machine-learned potential, ±0.7 kcal/mol)

{"reaction": "FC[SiH3] + ClCl (chlorine) → FC([SiH3])Cl + Cl (hydrogen chloride)", "reaction_enthalpy_kcal_per_mol": -29.6, "delta_g_kcal_per_mol": -29.1}
{"reaction": "C#CCNC(=O)OCOC + C (methane) → C#C (acetylene) + CCNC(=O)OCOC", "reaction_enthalpy_kcal_per_mol": 3.5, "delta_g_kcal_per_mol": 4.0}
{"reaction": "C#CCNC(=O)OCOC + ClCl (chlorine) → C#CCNC(=O)OC(Cl)OC + Cl (hydrogen chloride)", "reaction_enthalpy_kcal_per_mol": -31.0, "delta_g_kcal_per_mol": -30.3}
{"reaction": "CC(=O)C(=O)Cc1ccc(C)cc1 + O (water) → CC(=O)C(O)(O)Cc1ccc(C)cc1", "reaction_enthalpy_kcal_per_mol": -8.8, "delta_g_kcal_per_mol": 3.4}
{"reaction": "CC(=O)C(=O)Cc1ccc(C)cc1 + O (water) → Cc1ccc(CC(=O)C(C)(O)O)cc1", "reaction_enthalpy_kcal_per_mol": -7.7, "delta_g_kcal_per_mol": 4.7}